Computed positions (Å), relaxed molecules. Atoms in the order of the SMILES, hydrogens last

Positions:
C1 -0.850 -0.475 2.259
C2 -0.730 -0.782 0.800
O3 -1.540 -1.355 0.127
O4 0.456 -0.317 0.314
C5 0.656 -0.501 -1.068
O6 0.019 0.535 -1.796
C7 0.722 1.680 -1.906
O8 1.820 1.872 -1.474
H9 -0.817 0.603 2.403
H10 -1.782 -0.877 2.638
H11 -0.005 -0.904 2.795
H12 1.727 -0.466 -1.224
H13 0.195 -1.423 -1.403
H14 0.129 2.409 -2.465

SMILES: CC(=O)OCOC=O


Positions:
C1 -0.491 -2.994 1.493
C2 -0.219 -1.711 0.760
O3 0.901 -1.392 0.421
C4 -1.427 -0.844 0.457
C5 -1.076 0.297 -0.478
O6 -1.364 0.233 -1.651
C7 -0.372 1.483 0.133
C8 0.444 2.290 -0.865
C9 1.602 1.491 -1.448
O10 2.469 0.989 -0.443
H11 -1.087 -2.801 2.385
H12 0.443 -3.476 1.760
H13 -1.076 -3.655 0.852
H14 -2.203 -1.461 0.004
H15 -1.809 -0.467 1.409
H16 -1.156 2.101 0.583
H17 0.257 1.141 0.955
H18 0.841 3.171 -0.359
H19 -0.198 2.628 -1.679
H20 2.202 2.139 -2.085
H21 1.220 0.677 -2.067
H22 2.102 0.156 -0.136

SMILES: CC(=O)CC(=O)CCCO


Positions:
C1 0.565 2.143 2.824
C2 1.144 0.943 2.122
O3 2.082 0.307 2.564
N4 0.541 0.636 0.932
C5 1.020 -0.421 0.110
N6 1.565 -0.022 -1.192
C7 0.700 -0.748 -1.953
O8 0.586 -0.938 -3.133
C9 -0.034 -1.249 -0.690
S10 -1.734 -0.677 -0.492
C11 -2.380 -1.500 -1.947
O12 -1.715 0.782 -0.792
H13 0.715 2.029 3.893
H14 -0.491 2.277 2.604
H15 1.101 3.032 2.495
H16 -0.209 1.208 0.566
H17 1.703 -1.018 0.707
H18 2.393 0.495 -1.439
H19 -0.003 -2.325 -0.536
H20 -3.418 -1.187 -2.031
H21 -2.326 -2.577 -1.797
H22 -1.803 -1.194 -2.818

SMILES: CC(=O)N[C@@H]1NC(=O)[C@@H]1[S@](C)=O


Positions:
C1 0.544 2.281 -2.890
C2 -0.007 1.739 -1.609
O3 -0.298 2.409 -0.644
O4 -0.139 0.411 -1.658
C5 -0.783 -0.235 -0.540
C6 0.116 -0.383 0.673
O7 0.134 0.749 1.513
C8 -0.395 -1.545 1.532
O9 -0.406 -2.738 0.804
C10 0.473 -1.691 2.761
O11 1.033 -2.737 2.994
H12 0.670 3.354 -2.804
H13 1.497 1.804 -3.105
H14 -0.134 2.046 -3.708
H15 -1.042 -1.218 -0.918
H16 -1.683 0.320 -0.271
H17 1.124 -0.637 0.323
H18 -0.021 1.527 0.960
H19 -1.405 -1.283 1.875
H20 0.151 -3.354 1.300
H21 0.571 -0.816 3.413

SMILES: CC(=O)OC[C@@H](O)[C@@H](O)C=O